One bond to hydrogen stretched or pressed: computed positions (Å) and forces (eV/Å, ±0.009); atoms in the order of the SMILES, hydrogens last

molecule	bond	relaxed length (Å)	length (Å)	force on H, away from its neighbour (eV/Å)	energy above the relaxed shape (eV)
C=C[C@H](CS(C)(=O)=O)N=O	C3–H14	1.091	1.419	-4.472	0.987
CC/C=N\C(=O)CC(C)=O	C7–H18	1.091	1.309	-3.935	0.527
O=[N+]([O-])C[SiH2]B(O)O	Si5–H12	1.481	1.776	-2.823	0.519
CN(C)[C@H](N)C(=O)NCN	C3–H14	1.088	1.002	3.701	0.147

C=C[C@H](CS(C)(=O)=O)N=O:

19
positions, forces
C 2.137 -1.167 -0.473 0.066 -0.006 -0.039
C 1.558 -0.265 0.316 -0.182 -0.346 -0.037
C 0.325 -0.539 1.121 -1.118 -3.342 -0.509
C -0.806 0.450 0.921 -0.049 -0.318 -0.009
S -1.734 0.178 -0.576 -0.044 -0.041 -0.030
C -0.772 0.905 -1.864 0.005 0.002 -0.009
O -1.791 -1.238 -0.804 -0.057 0.035 -0.057
O -2.942 0.940 -0.457 0.024 -0.006 0.011
N 0.795 -0.585 2.564 0.033 -0.266 -0.160
O 0.361 0.299 3.253 -0.103 0.040 -0.025
H 1.718 -2.158 -0.590 -0.012 0.028 0.011
H 3.037 -0.935 -1.022 0.020 0.012 -0.002
H 1.989 0.724 0.426 -0.029 0.028 0.026
H -0.123 -1.860 0.863 1.386 4.170 0.832
H -0.476 1.488 0.932 0.046 0.014 -0.013
H -1.558 0.337 1.703 0.013 0.004 0.004
H -1.352 0.754 -2.772 0.002 -0.006 0.004
H 0.186 0.400 -1.932 0.001 0.001 -0.002
H -0.657 1.968 -1.666 -0.001 -0.003 0.006

CC/C=N\C(=O)CC(C)=O:

21
positions, forces
C -0.518 -1.170 2.591 0.036 -0.017 -0.021
C -1.507 -0.632 1.561 -0.004 -0.005 -0.013
C -1.401 -1.388 0.275 0.003 0.005 0.020
N -1.233 -0.935 -0.901 -0.023 -0.027 0.026
C -1.201 0.440 -1.160 0.059 -0.172 -0.164
O -2.147 1.174 -0.995 0.019 0.057 -0.007
C 0.083 0.900 -1.812 0.653 -1.961 -2.616
C 1.266 0.864 -0.863 0.115 -0.130 -0.213
C 2.615 1.112 -1.479 0.001 -0.011 -0.006
O 1.123 0.660 0.322 -0.074 0.011 -0.017
H -0.659 -0.675 3.549 -0.003 0.003 0.015
H -0.652 -2.241 2.743 -0.004 0.014 0.003
H 0.505 -0.992 2.262 -0.025 -0.002 0.009
H -2.529 -0.768 1.926 0.008 0.002 -0.001
H -1.356 0.430 1.391 -0.002 -0.003 0.003
H -1.465 -2.473 0.361 -0.003 0.009 -0.005
H -0.050 1.924 -2.161 0.028 -0.076 -0.166
H 0.345 0.148 -2.851 -0.782 2.269 3.119
H 2.853 0.299 -2.167 -0.011 0.020 0.024
H 3.371 1.168 -0.703 0.012 0.014 0.013
H 2.601 2.033 -2.061 -0.002 0.001 -0.004

O=[N+]([O-])C[SiH2]B(O)O:

14
positions, forces
O 1.244 1.789 0.504 0.009 0.005 -0.039
N 0.890 1.156 1.500 -0.041 0.039 0.015
O 0.699 1.653 2.591 0.004 -0.012 0.009
C 0.657 -0.297 1.331 -0.020 -0.108 0.040
Si -0.844 -0.608 0.190 -0.553 -2.465 0.326
B -0.397 -0.163 -1.750 -0.017 -0.090 -0.098
O -1.019 -0.770 -2.798 0.007 0.028 0.034
O 0.549 0.744 -2.064 -0.023 -0.013 0.060
H 0.513 -0.706 2.326 -0.001 -0.002 -0.004
H 1.562 -0.701 0.883 0.000 -0.012 -0.015
H -1.952 0.201 0.742 -0.008 -0.085 0.021
H -1.240 -2.324 0.423 0.631 2.727 -0.367
H -1.665 -1.429 -2.548 0.000 -0.021 0.017
H 0.937 1.171 -1.290 0.013 0.009 0.000

CN(C)[C@H](N)C(=O)NCN:

24
positions, forces
C 2.003 0.194 -0.749 -0.014 -0.030 -0.024
N 1.715 -0.774 0.300 0.034 0.063 -0.100
C 2.227 -0.308 1.581 0.601 2.411 -2.392
C 0.316 -1.168 0.362 0.020 -0.008 0.004
N 0.028 -1.994 -0.806 -0.013 -0.015 0.006
C -0.625 0.041 0.417 0.003 0.003 -0.006
O -0.743 0.695 1.446 -0.007 0.009 0.016
N -1.253 0.357 -0.732 0.006 -0.022 -0.030
C -2.078 1.554 -0.826 -0.007 0.000 -0.003
N -3.311 1.523 -0.079 -0.004 -0.001 0.021
H 1.596 -0.156 -1.695 0.004 0.012 0.004
H 3.083 0.286 -0.850 -0.008 -0.002 0.007
H 1.593 1.190 -0.531 0.001 0.003 0.001
H 2.058 -1.004 2.282 -0.638 -2.573 2.582
H 3.303 -0.166 1.490 0.005 0.053 -0.046
H 1.769 0.631 1.908 0.016 0.070 -0.055
H 0.186 -1.692 1.312 -0.008 -0.003 0.009
H 0.791 -2.651 -0.913 0.000 0.006 0.004
H -0.818 -2.528 -0.657 0.006 0.004 -0.005
H -1.063 -0.230 -1.529 -0.007 0.015 0.019
H -2.296 1.710 -1.879 0.002 0.000 0.001
H -1.494 2.398 -0.462 0.006 0.004 0.004
H -3.880 0.736 -0.358 0.006 0.002 -0.002
H -3.097 1.416 0.904 -0.003 -0.002 -0.016